Isomers (computed, gas phase, 298.15 K)

**C11H15N3O2S (±3 kJ/mol)**

isomer                                    enthalpy above the lowest of these (kJ/mol)
O=C(O[C@@H]1CC[C@@H]2CCC[C@H]2C1)c1nnsn1  0
C#CO[C@@H](Sc1cc(OCC)cnn1)N(C)C           394

**C13H20N4O3 (±4 kJ/mol)**

isomer                                                           enthalpy above the lowest of these (kJ/mol)
CC(C)[C@@]12CC[C@@H](/C=N/c3nnno3)C[C@H]1OCOC2                   0
COCC(=O)[C@@H]1N[C@@H]2[C@@H]3N[C@@H](C#N)C[C@@H](CCO)[C@@]23N1  89

**C10H18BrN3O3 (±1.1 kJ/mol)**

isomer                                                         enthalpy above the lowest of these (kJ/mol)
N[C@@H](Br)N1C[C@@H]2C[C@@H](CCO)[C@H]([N+](=O)[O-])[C@@H]2C1  0
N[C@@H](Br)N1C[C@@H]2C[C@H](CCO)[C@H]([N+](=O)[O-])[C@@H]2C1   9
N[C@@H](Br)N1C[C@@H]2C[C@@H](CCO)[C@@H]([N+](=O)[O-])[C@H]2C1  50

**C9H12O3 (±0.9 kJ/mol)**

isomer                        enthalpy above the lowest of these (kJ/mol)
C#C[C@@H]1COCC[C@H]1C(=O)OC   0
C#C[C@@H]1COCC[C@@H]1C(=O)OC  4